Isomers (calculated, gas phase, 298.15 K)

C9H15NO4 (±0.2 kcal/mol)

| isomer | enthalpy above the lowest of these (kcal/mol) |
| --- | --- |
| CC(=O)N[C@@H]1CCC[C@@H](OC(C)=O)O1 | 0.0 |
| CC(=O)N[C@@H]1CCC[C@H](OC(C)=O)O1 | 0.3 |

C12H14F3NO2 (±0.8 kcal/mol)

| isomer | enthalpy above the lowest of these (kcal/mol) |
| --- | --- |
| NC[C@@H](CCC(=O)O)c1ccc(C(F)(F)F)cc1 | 0.0 |
| CC(=O)O[C@@H](CN)Cc1ccc(C(F)(F)F)cc1 | 4.5 |
| CC(=O)OC[C@@H](CN)c1ccc(C(F)(F)F)cc1 | 8.2 |
| COC(=O)[C@@H](CN)Cc1ccc(C(F)(F)F)cc1 | 9.5 |
| CN(C)[C@@H](Cc1ccc(C(F)(F)F)cc1)C(=O)O | 12.3 |
| O=CN(CCCO)Cc1ccc(C(F)(F)F)cc1 | 13.5 |
| N=C(Cc1ccc(C(F)(F)F)cc1)OCCCO | 20.0 |
| CO/C(Cc1ccc(C(F)(F)F)cc1)=N/CCO | 30.7 |
| CO/C(COC(F)(F)F)=N/CCc1ccccc1 | 32.7 |
| COCCC(=N)OCc1ccc(C(F)(F)F)cc1 | 34.3 |
| CO/C(Cc1ccc(OC)cc1)=N/CC(F)(F)F | 36.7 |
| CO/C(CC(F)(F)F)=N/Cc1ccc(OC)cc1 | 39.1 |

C12H18BrN5O3S3 (±0.3 kcal/mol)

| isomer | enthalpy above the lowest of these (kcal/mol) |
| --- | --- |
| C#CN1CN[C@@H]2[C@H]1SCC[C@H]2S(=O)(=O)N[C@@]1(/C=N/O)NSC[C@@H]1Br | 0.0 |
| C#CN1CN[C@@H]2[C@H](S(=O)(=O)N[C@@]3(/C=N/O)NSC[C@@H]3Br)CCS[C@@H]21 | 0.1 |
| C#CN1CN[C@@H]2[C@@H]1SCC[C@@H]2S(=O)(=O)N[C@@]1(/C=N/O)NSC[C@H]1Br | 3.4 |
| C#CN1CN[C@@H]2[C@@H]1SCC[C@@H]2S(=O)(=O)N[C@]1(/C=N\O)NSC[C@@H]1Br | 7.1 |

C7H12O5 (±0.5 kcal/mol)

| isomer | enthalpy above the lowest of these (kcal/mol) |
| --- | --- |
| C[C@@H](CCO)OC(=O)CC(=O)O | 0.0 |
| COC[C@@H](OC(C)=O)C(=O)OC | 23.7 |
| CO[C@@](O)(CCC(=O)O)[C@@H]1CO1 | 38.5 |

C8H10O5 (±0.6 kcal/mol)

| isomer | enthalpy above the lowest of these (kcal/mol) |
| --- | --- |
| CC(=O)O[C@@H]1CC[C@@H](C(=O)O)C1=O | 0.0 |
| CC(=O)CC(=O)CC(=O)CC(=O)O | 10.7 |
| CC(=O)CC(=O)CCC(=O)C(=O)O | 13.0 |
| CC(=O)/C=C/C(=O)OCCC(=O)O | 14.4 |
| COC(=O)C/C=C/C(=O)CC(=O)O | 17.4 |
| O=C(O)CCC(=O)/C=C(\O)[C@@H]1CO1 | 35.4 |

C9H15BrSi (±0.2 kcal/mol)

| isomer | enthalpy above the lowest of these (kcal/mol) |
| --- | --- |
| C[Si](C)(C)[C@H]1C=C[C@@H](Br)C=C1 | 0.0 |
| C[Si](C)(C)[C@H]1C=C[C@H](Br)C=C1 | 1.3 |